Distorted molecules, calculated positions (Å), relaxed positions (Å), forces (eV/Å, ±0.009) and work on the way back, half of force times distance (eV). Atoms in the order of the SMILES, hydrogens last

CC(C)C[C@H](C)OC(=O)CN

28
positions, relaxed positions, forces, work
C -0.39 2.04 1.26 -0.42 2.06 1.29 -2.35 1.28 2.84 0.09
C 0.09 0.76 1.81 0.15 0.74 1.78 1.91 -2.56 -0.94 0.10
C 0.29 0.78 3.31 0.31 0.76 3.30 1.26 -0.46 -0.74 0.02
C -0.70 -0.50 1.37 -0.72 -0.45 1.37 -3.17 4.19 0.54 0.14
C -0.96 -0.61 -0.08 -0.95 -0.60 -0.12 0.55 1.04 -2.18 0.05
C -1.80 -1.82 -0.46 -1.78 -1.82 -0.46 -0.45 -0.78 0.35 0.00
O 0.37 -0.77 -0.68 0.36 -0.72 -0.73 -0.51 0.64 -1.45 0.05
C 0.45 -0.33 -2.04 0.46 -0.33 -2.00 7.50 -3.97 6.63 0.17
O -0.41 0.08 -2.61 -0.45 0.11 -2.66 -6.61 3.23 -4.79 0.30
C 1.94 -0.51 -2.51 1.88 -0.53 -2.51 -3.04 -2.13 2.88 0.11
N 2.07 -0.18 -3.80 2.10 -0.14 -3.88 0.50 3.90 -4.92 0.28
H -0.52 2.12 0.23 -0.45 2.13 0.20 0.09 0.03 -1.78 0.03
H 0.13 2.91 1.66 0.17 2.90 1.66 0.70 -0.05 -0.28 0.01
H -1.40 2.25 1.73 -1.45 2.19 1.65 0.53 -0.34 -0.69 0.02
H 1.08 0.56 1.35 1.13 0.60 1.33 0.01 0.33 0.21 0.00
H 0.69 -0.21 3.69 0.72 -0.18 3.66 0.03 1.18 -0.37 0.02
H 0.93 1.65 3.52 0.97 1.56 3.61 -0.11 -0.70 0.46 0.05
H -0.65 0.89 3.76 -0.66 0.91 3.78 -1.47 0.41 0.96 0.02
H -0.28 -1.36 1.69 -0.27 -1.37 1.75 1.61 -2.85 1.39 0.06
H -1.72 -0.39 1.83 -1.70 -0.36 1.85 0.70 -0.40 -0.09 0.00
H -1.36 0.37 -0.48 -1.43 0.29 -0.53 0.15 -1.35 0.41 0.04
H -1.23 -2.71 -0.04 -1.29 -2.72 -0.09 -0.92 0.85 -0.65 0.04
H -1.91 -1.94 -1.59 -1.91 -1.90 -1.54 0.10 0.22 1.39 0.04
H -2.82 -1.76 0.03 -2.76 -1.75 0.00 1.33 -0.15 -0.77 0.05
H 2.15 -1.57 -2.37 2.14 -1.57 -2.37 0.13 -0.33 0.29 0.00
H 2.56 0.02 -1.84 2.54 0.04 -1.85 0.76 0.72 0.63 0.00
H 1.52 -0.66 -4.50 1.48 -0.67 -4.49 0.13 -0.20 0.75 0.00
H 1.80 0.84 -3.91 1.83 0.83 -4.01 0.66 -1.75 -0.09 0.02

Sum of the work: 1.73 eV. Energy above the relaxed shape: 1.68 eV

Nc1ccc(C#CCF)cc1

19
positions, relaxed positions, forces, work
N 2.53 2.90 0.58 2.53 2.90 0.58 0.04 -0.06 -0.10 0.00
C 1.62 1.88 0.35 1.62 1.88 0.35 0.36 0.34 0.03 0.00
C 0.39 1.86 1.01 0.39 1.86 1.01 2.11 1.48 -0.22 0.00
C -0.40 0.81 0.78 -0.49 0.81 0.83 -6.06 -0.26 3.16 0.35
C -0.17 -0.25 -0.02 -0.17 -0.25 -0.02 1.25 -1.23 -1.48 0.00
C -1.09 -1.34 -0.22 -1.09 -1.34 -0.22 -0.11 0.11 0.14 0.00
C -1.87 -2.25 -0.37 -1.87 -2.25 -0.37 0.06 0.07 0.01 0.00
C -2.78 -3.36 -0.57 -2.78 -3.36 -0.57 0.01 -0.01 -0.01 0.00
F -4.07 -3.02 -0.17 -4.07 -3.02 -0.17 0.01 0.01 0.00 0.00
C 1.06 -0.23 -0.69 1.06 -0.23 -0.69 0.20 -0.34 -0.32 0.00
C 1.94 0.82 -0.50 1.94 0.82 -0.50 0.01 0.00 -0.02 0.00
H 2.13 3.77 0.89 2.13 3.77 0.89 -0.01 0.02 0.01 0.00
H 3.19 3.05 -0.17 3.19 3.05 -0.17 -0.01 0.00 0.04 0.00
H 0.13 2.67 1.68 0.13 2.67 1.68 -0.14 -0.17 -0.02 0.00
H -1.44 0.80 1.35 -1.44 0.80 1.35 2.23 0.01 -1.21 0.00
H -2.48 -4.22 0.02 -2.48 -4.22 0.02 -0.01 0.00 0.01 0.00
H -2.83 -3.64 -1.62 -2.83 -3.64 -1.62 0.00 0.00 0.00 0.00
H 1.32 -1.05 -1.35 1.32 -1.05 -1.35 0.05 0.03 -0.02 0.00
H 2.89 0.81 -1.02 2.89 0.81 -1.02 -0.01 0.00 0.00 0.00

Sum of the work: 0.35 eV. Energy above the relaxed shape: 0.39 eV

CC(=O)[C@@H]1C=C[C@@H](CC#N)C=C1

23
positions, relaxed positions, forces, work
C -1.80 -2.06 0.96 -1.79 -2.13 0.96 1.21 -3.92 1.37 0.14
C -2.41 -1.06 0.16 -2.47 -1.05 0.16 -4.05 2.40 -1.96 0.13
O -3.66 -1.03 0.05 -3.67 -0.99 0.04 2.22 0.08 0.05 -0.01
C -1.58 0.08 -0.55 -1.57 0.01 -0.48 2.65 -3.11 4.33 0.27
C -0.40 -0.62 -1.22 -0.40 -0.60 -1.20 0.08 2.96 2.17 0.05
C 0.86 -0.34 -0.85 0.88 -0.37 -0.87 0.06 -1.58 -1.51 0.04
C 1.28 0.56 0.21 1.30 0.54 0.24 0.32 0.69 2.38 0.03
C 2.25 1.63 -0.33 2.26 1.64 -0.28 1.51 0.60 2.83 0.08
C 3.49 1.07 -0.85 3.47 1.07 -0.86 -5.35 2.59 1.94 0.04
N 4.40 0.58 -1.27 4.42 0.58 -1.32 5.12 -2.67 -2.25 0.11
C 0.11 1.31 0.90 0.13 1.20 0.92 0.60 -1.76 -0.02 0.10
C -1.18 1.00 0.67 -1.14 0.98 0.59 3.60 -1.75 -3.81 0.24
H -1.25 -2.82 0.34 -1.26 -2.80 0.29 -0.44 0.87 0.28 0.00
H -2.52 -2.69 1.55 -2.53 -2.69 1.52 0.36 1.00 -0.76 0.01
H -1.06 -1.71 1.65 -1.05 -1.70 1.64 0.49 0.53 0.28 0.00
H -2.20 0.56 -1.18 -2.21 0.52 -1.20 -2.08 1.57 -2.12 0.00
H -0.62 -1.25 -2.00 -0.62 -1.26 -2.02 -0.34 -1.43 -1.64 0.02
H 1.66 -0.88 -1.39 1.67 -0.84 -1.43 -0.28 0.32 0.33 0.00
H 1.86 -0.09 1.01 1.86 -0.04 0.98 -0.99 1.25 -1.25 0.05
H 2.60 2.36 0.53 2.55 2.30 0.54 -0.86 -1.39 -1.46 0.06
H 1.76 2.23 -1.04 1.75 2.24 -1.04 -0.44 0.58 -0.99 0.01
H 0.42 1.94 1.73 0.36 1.90 1.71 -0.26 0.19 -0.18 0.01
H -1.93 1.52 1.04 -1.93 1.50 1.11 -3.14 1.98 1.99 0.05

Sum of the work: 1.45 eV. Energy above the relaxed shape: 1.41 eV

CP(C)[C@H](Cc1ccc(Cl)cc1)N=O

27
positions, relaxed positions, forces, work
C -1.78 -0.56 -0.12 -1.79 -0.59 -0.16 -1.58 1.10 -1.90 0.03
P -0.48 -1.73 -0.45 -0.44 -1.81 -0.44 1.27 -1.59 0.04 0.09
C -1.17 -2.78 -1.80 -1.18 -2.72 -1.85 1.26 5.05 -2.69 0.21
C 0.88 -0.82 -1.42 0.87 -0.84 -1.38 -0.70 -1.26 1.36 0.04
C 1.86 -0.18 -0.49 1.85 -0.12 -0.45 -1.60 1.81 0.16 0.07
C 1.27 0.73 0.54 1.20 0.73 0.61 -1.13 -0.22 4.52 0.20
C 0.77 2.03 0.37 0.70 2.00 0.31 -0.07 -0.14 -4.76 0.15
C 0.02 2.78 1.23 0.04 2.75 1.26 0.46 -0.92 2.37 0.05
C -0.14 2.21 2.51 -0.13 2.23 2.54 -0.63 2.96 -1.64 0.00
Cl -0.92 3.12 3.71 -0.97 3.16 3.74 -0.79 0.75 0.87 0.05
C 0.39 1.05 2.84 0.36 0.98 2.87 1.40 -4.82 2.57 0.19
C 1.09 0.27 1.94 1.03 0.24 1.90 0.44 0.50 -3.49 0.05
N 0.20 0.01 -2.28 0.21 0.12 -2.26 -0.92 4.77 3.13 0.29
O 0.02 -0.30 -3.39 0.02 -0.30 -3.39 -0.28 -1.94 -3.65 0.00
H -2.13 -0.06 -1.09 -2.11 -0.08 -1.07 0.46 -0.47 1.37 0.02
H -2.64 -1.16 0.22 -2.63 -1.15 0.25 0.39 0.37 0.26 0.01
H -1.47 0.21 0.59 -1.49 0.15 0.58 -0.22 -0.22 0.03 0.01
H -2.01 -3.20 -1.46 -2.06 -3.25 -1.48 -3.09 -2.23 1.47 0.12
H -0.45 -3.43 -2.21 -0.48 -3.46 -2.22 0.64 -0.89 -0.21 0.00
H -1.58 -2.08 -2.69 -1.48 -2.06 -2.67 1.04 -1.36 1.70 0.06
H 1.29 -1.54 -2.04 1.38 -1.59 -1.99 1.38 -2.12 -0.88 0.09
H 2.50 0.41 -1.06 2.51 0.50 -1.07 1.38 0.98 -1.25 0.06
H 2.45 -0.87 0.01 2.47 -0.88 0.02 0.88 -1.61 0.74 0.02
H 0.76 2.38 -0.72 0.82 2.40 -0.69 0.37 -0.18 1.58 0.03
H -0.30 3.78 1.08 -0.35 3.74 1.03 -0.27 0.29 -0.54 0.01
H 0.27 0.58 3.88 0.23 0.59 3.87 0.04 1.17 -1.53 0.01
H 1.46 -0.73 2.16 1.41 -0.74 2.15 -0.13 0.23 0.38 0.00

Sum of the work: 1.86 eV. Energy above the relaxed shape: 1.86 eV